Conformers of C#C/C=C/C=N/C (calculated, gas phase, atoms numbered as in the SMILES, hydrogens last, ±0.4 kJ/mol):

conformer,shape,relative energy (kJ/mol)
1,C3-C4-C5-N6 180°,0.0
2,C3-C4-C5-N6 0°,9.4

14
C#C/C=C/C=N/C conformer 1, 0.0 kJ/mol
C 3.24 -0.49 -2.59
C 2.46 -0.44 -1.66
C 1.58 -0.38 -0.55
C 0.30 0.02 -0.64
C -0.56 0.07 0.53
N -1.77 0.46 0.44
C -2.55 0.47 1.66
H 3.91 -0.54 -3.41
H 1.98 -0.68 0.41
H -0.13 0.33 -1.58
H -0.12 -0.25 1.48
H -2.92 1.48 1.83
H -1.98 0.14 2.54
H -3.42 -0.18 1.53

14
C#C/C=C/C=N/C conformer 2, 9.4 kJ/mol
C -3.64 1.74 -0.62
C -2.60 1.13 -0.46
C -1.41 0.38 -0.29
C -0.25 0.93 0.11
C 0.98 0.16 0.28
N 1.03 -1.09 0.07
C 2.31 -1.75 0.27
H -4.54 2.28 -0.76
H -1.44 -0.68 -0.50
H -0.20 1.99 0.32
H 1.87 0.71 0.61
H 2.19 -2.53 1.02
H 3.10 -1.06 0.60
H 2.61 -2.23 -0.65